Calculated conformers of OB(O)[C@H]1OC[C@H]2SCC[C@@H]21 (isolated molecules, atoms numbered as in the SMILES, hydrogens last, ±0.004 eV)

{"conformer": "1", "shape": "H12-O1-B2-O3 1°; O1-B2-O3-H13 -180°; O1-B2-C4-O5 178°; hydrogen bond O3-H···O5 2.14 Å", "relative_energy_ev": 0.000}
{"conformer": "2", "shape": "H12-O1-B2-O3 -178°; O1-B2-O3-H13 179°; O1-B2-C4-O5 -8°; hydrogen bond O1-H···O5 2.15 Å", "relative_energy_ev": 0.127}
{"conformer": "3", "shape": "H12-O1-B2-O3 -1°; O1-B2-O3-H13 -1°; O1-B2-C4-O5 -27°", "relative_energy_ev": 0.340}
{"conformer": "4", "shape": "H12-O1-B2-O3 0°; O1-B2-O3-H13 -1°; O1-B2-C4-O5 167°", "relative_energy_ev": 0.342}